Distorted molecules: calculated positions (Å) and forces (eV/Å, ±0.009); atoms in the order of the SMILES, hydrogens last

## N#Cc1ccc(-c2cccc(CCO)c2)cc1

Energy above the relaxed shape: 0.686 eV

atom x y z Fx Fy Fz
N1 -5.160 -4.289 -1.201 -0.005 -0.003 0.000
C2 -4.372 -3.468 -0.985 -0.011 -0.014 -0.008
C3 -3.396 -2.454 -0.718 0.013 0.023 0.018
C4 -2.428 -2.146 -1.675 0.014 -0.012 -0.028
C5 -1.485 -1.166 -1.411 -0.010 0.004 0.018
C6 -1.488 -0.475 -0.194 -0.041 0.027 0.027
C7 -0.478 0.568 0.082 0.252 0.388 0.137
C8 -0.823 1.730 0.775 0.534 2.198 0.967
C9 0.100 2.815 1.086 2.940 -9.425 -5.509
C10 1.441 2.534 0.588 -1.690 1.445 1.180
C11 1.811 1.381 -0.107 -0.417 0.116 0.158
C12 3.241 1.156 -0.513 0.012 0.044 0.069
C13 4.067 0.598 0.644 0.015 0.013 -0.004
O14 3.606 -0.669 1.074 -0.017 -0.009 -0.001
C15 0.843 0.410 -0.350 0.011 -0.034 -0.024
C16 -2.464 -0.793 0.754 0.006 -0.013 -0.003
C17 -3.412 -1.773 0.501 0.005 0.006 -0.008
H18 -2.425 -2.670 -2.620 0.000 0.011 0.018
H19 -0.751 -0.917 -2.164 0.004 0.001 -0.007
H20 -1.845 1.881 1.094 -0.153 -0.191 -0.062
H21 -0.145 3.610 1.547 -1.692 5.471 3.172
H22 2.180 3.300 0.783 0.236 -0.052 -0.091
H23 3.289 0.455 -1.345 -0.016 0.002 -0.008
H24 3.689 2.097 -0.837 0.007 0.010 -0.008
H25 4.069 1.312 1.473 -0.006 0.001 -0.003
H26 5.096 0.448 0.325 -0.001 -0.006 -0.002
H27 2.700 -0.565 1.379 0.013 0.002 -0.002
H28 1.128 -0.495 -0.872 0.005 -0.004 -0.002
H29 -2.467 -0.285 1.708 -0.001 0.005 0.001
H30 -4.158 -2.020 1.242 -0.002 -0.003 0.005

## C[S@@](=O)CC[C@H]1CO1

Energy above the relaxed shape: 4.360 eV

atom x y z Fx Fy Fz
C1 -0.803 -2.719 -0.846 -0.629 -6.356 -7.039
S2 -1.155 -1.292 -0.227 -4.946 3.580 3.253
O3 -2.009 -1.600 1.071 2.391 0.795 -2.424
C4 0.468 -0.758 0.167 0.549 -3.761 2.560
C5 0.206 0.482 0.941 5.026 1.416 0.333
C6 -0.056 1.484 -0.025 1.698 5.158 -0.464
C7 0.638 2.829 -0.034 -1.491 6.596 3.924
O8 0.965 1.996 -0.941 1.682 -4.055 -3.605
H9 -1.859 -3.373 -1.294 3.114 2.164 1.646
H10 -0.261 -3.340 -0.188 0.469 -0.923 0.798
H11 -0.150 -2.599 -1.872 -1.463 -0.129 2.464
H12 1.044 -0.698 -0.810 -0.438 0.280 1.574
H13 0.852 -1.599 0.963 -0.367 1.698 -2.193
H14 -0.443 0.552 1.787 -0.594 -0.844 0.242
H15 1.263 0.846 1.296 -1.668 -0.889 0.030
H16 -0.880 1.896 -0.411 -4.318 -0.701 -1.426
H17 0.087 3.952 -0.331 0.937 -3.326 0.382
H18 1.366 3.143 0.728 0.050 -0.700 -0.055

## N#C[C@@H](O)/C=C/C(=O)C(=O)O

Energy above the relaxed shape: 0.223 eV

atom x y z Fx Fy Fz
N1 0.205 -2.978 1.743 0.059 0.020 0.053
C2 0.325 -1.850 1.966 -0.197 0.554 -0.117
C3 0.470 -0.373 2.187 -0.909 -0.894 0.494
O4 1.735 -0.105 2.713 0.513 0.274 -0.307
C5 0.142 0.417 0.954 0.586 0.548 1.646
C6 -0.204 -0.093 -0.196 -0.540 0.191 -2.229
C7 -0.450 0.862 -1.344 -0.487 -3.339 0.373
O8 -0.471 2.039 -1.281 0.242 2.871 0.357
C9 -0.815 0.223 -2.682 0.103 -3.655 -0.428
O10 -0.884 -1.001 -2.852 0.168 2.478 0.677
O11 -1.040 1.074 -3.647 -0.084 0.800 -0.245
H12 -0.254 -0.100 2.977 0.343 -0.099 -0.284
H13 2.377 -0.321 2.024 -0.020 0.097 0.277
H14 0.210 1.491 1.089 0.112 -0.022 -0.107
H15 -0.354 -1.145 -0.395 0.163 -0.025 0.010
H16 -0.924 1.951 -3.246 -0.053 0.203 -0.167

## COC[C@H]1C=C[C@H](CC(C)=O)C=C1

Energy above the relaxed shape: 1.966 eV

atom x y z Fx Fy Fz
C1 -0.594 -0.233 -5.068 -0.405 5.823 2.506
O2 -1.103 -0.220 -3.732 1.194 -1.526 1.671
C3 -0.067 -0.676 -2.769 1.665 2.632 -3.240
C4 -0.531 -0.665 -1.385 -2.036 1.916 0.585
C5 0.436 -1.215 -0.460 1.903 -2.278 0.920
C6 1.011 -0.681 0.624 -4.285 3.112 -3.422
C7 0.596 0.658 1.089 -2.359 2.303 -1.166
C8 -0.039 0.660 2.452 -1.509 0.568 1.327
C9 0.928 0.283 3.554 -1.690 -0.056 0.087
C10 0.312 -0.046 4.871 0.091 -0.104 0.761
O11 2.106 0.248 3.377 1.634 -0.038 -0.277
C12 -0.425 1.374 0.128 -0.362 -2.596 -2.096
C13 -0.939 0.738 -1.019 5.465 -1.469 6.970
H14 -0.217 -1.125 -5.338 1.209 -3.066 -1.136
H15 -1.482 0.119 -5.579 0.310 -0.277 -0.882
H16 0.221 0.636 -5.080 -1.339 -1.910 -0.519
H17 0.326 -1.635 -3.038 0.000 -0.815 -0.440
H18 0.828 0.083 -2.938 -1.463 -1.364 0.594
H19 -1.449 -1.251 -1.378 -0.166 -0.394 0.114
H20 0.758 -2.246 -0.686 -0.132 0.444 -0.058
H21 1.678 -1.110 1.182 3.701 -2.888 2.813
H22 1.372 1.388 1.163 1.235 0.104 -0.014
H23 -0.464 1.690 2.772 0.777 -1.292 -0.713
H24 -0.954 0.013 2.497 0.803 0.276 -0.062
H25 -0.346 -0.894 4.803 -0.140 -0.573 -0.276
H26 1.072 -0.254 5.618 0.083 0.030 -0.040
H27 -0.339 0.731 5.239 -0.074 0.567 -0.010
H28 -0.758 2.381 0.387 0.192 -0.273 -0.058
H29 -1.556 1.211 -1.568 -4.302 3.142 -3.938

## CO[C@@H]1C(=O)N[C@H]1C1CC1

Energy above the relaxed shape: 1.525 eV

atom x y z Fx Fy Fz
C1 1.736 2.753 -0.805 -3.392 1.913 -1.442
O2 0.933 2.099 0.127 -1.492 0.613 1.104
C3 0.444 0.909 -0.316 1.254 -2.781 0.650
C4 -0.670 0.762 -1.337 0.089 4.091 -5.496
O5 -0.843 1.283 -2.536 0.468 -2.623 5.214
N6 -1.427 0.079 -0.496 -2.888 -1.242 -0.414
C7 -0.580 0.095 0.675 1.491 1.845 -1.930
C8 -0.141 -1.194 1.202 -1.074 -1.166 -0.097
C9 -1.158 -2.355 1.237 4.294 -0.707 3.057
C10 -0.009 -2.393 0.282 2.767 -1.668 2.746
H11 2.563 2.203 -0.916 3.310 -2.125 -1.043
H12 1.162 2.913 -1.793 1.054 -0.202 1.424
H13 2.027 3.685 -0.370 -0.072 0.683 0.160
H14 1.310 0.237 -0.545 -0.569 0.167 -0.144
H15 -2.430 -0.152 -0.608 1.137 0.073 0.125
H16 -0.892 0.829 1.368 -0.552 0.425 1.174
H17 0.464 -1.085 2.085 0.387 -0.306 -0.049
H18 -1.150 -2.961 2.190 0.010 0.583 -1.524
H19 -2.033 -2.187 0.828 -4.307 0.819 -1.717
H20 -0.145 -2.323 -0.764 -0.251 0.206 -0.725
H21 0.847 -3.111 0.632 -1.666 1.405 -1.070

## O[C@H](CC(F)F)[C@@H](O)c1ccncc1

Energy above the relaxed shape: 2.066 eV

atom x y z Fx Fy Fz
O1 1.149 2.321 -1.060 -0.584 -0.064 0.269
C2 0.429 1.122 -0.800 1.313 -1.492 -2.247
C3 -0.965 1.187 -0.420 1.285 6.520 7.608
C4 -1.934 1.940 -1.154 -0.715 -0.384 -1.876
F5 -2.136 1.057 -2.166 -1.333 -0.125 -2.007
F6 -1.470 3.092 -1.740 0.087 -0.223 0.345
C7 1.348 0.336 0.138 -0.160 0.045 0.178
O8 1.588 1.081 1.313 0.006 -0.040 -0.039
C9 0.772 -1.002 0.501 0.006 -0.026 0.009
C10 0.351 -1.298 1.791 -0.010 0.031 0.006
C11 -0.206 -2.547 2.043 -0.010 -0.042 -0.008
N12 -0.369 -3.495 1.118 -0.001 0.013 0.022
C13 0.047 -3.201 -0.118 0.002 -0.016 -0.004
C14 0.619 -1.987 -0.471 0.008 -0.004 -0.005
H15 0.583 2.917 -1.554 -0.022 0.069 0.008
H16 0.300 0.548 -1.721 1.094 -0.256 -0.546
H17 -1.350 0.476 0.231 -0.752 -1.908 0.301
H18 -0.821 2.105 0.648 -0.411 -2.119 -2.295
H19 -2.901 2.172 -0.712 0.255 -0.058 0.286
H20 2.286 0.181 -0.405 -0.046 0.046 -0.018
H21 1.862 1.955 1.017 -0.020 0.004 0.022
H22 0.462 -0.571 2.581 0.006 0.010 0.005
H23 -0.538 -2.800 3.042 0.000 0.004 -0.004
H24 -0.082 -3.978 -0.860 -0.001 0.007 0.006
H25 0.943 -1.822 -1.490 0.004 0.008 -0.015

## Nc1ccc(C#CCC(F)(F)F)cc1

Energy above the relaxed shape: 2.542 eV

atom x y z Fx Fy Fz
N1 1.099 1.109 -4.343 1.476 2.945 -3.381
C2 0.694 0.875 -3.104 -0.443 -1.439 5.887
C3 1.142 -0.333 -2.391 -1.422 2.174 -0.804
C4 0.747 -0.637 -1.117 -0.922 0.286 1.385
C5 -0.103 0.281 -0.412 -0.004 -0.326 1.996
C6 -0.536 0.021 1.010 3.447 2.502 -10.209
C7 -0.900 -0.405 1.999 -2.954 -2.135 8.728
C8 -1.387 -0.657 3.372 0.012 -0.083 -1.034
C9 -0.546 -1.655 4.050 3.562 -0.318 1.543
F10 -0.444 -2.818 3.395 -0.281 0.738 0.868
F11 -0.957 -1.854 5.344 0.604 -0.081 -1.809
F12 0.870 -1.171 4.159 -3.547 -1.064 -0.154
C13 -0.501 1.498 -0.979 8.189 -8.606 -6.940
C14 -0.091 1.773 -2.289 0.962 -2.159 -0.585
H15 1.131 2.156 -4.598 -0.166 -2.455 0.462
H16 1.978 0.661 -4.639 -0.924 0.301 0.379
H17 1.752 -1.027 -2.871 0.993 -0.945 -1.024
H18 1.064 -1.602 -0.646 -0.329 1.157 -0.410
H19 -1.427 0.197 4.040 0.066 0.348 -0.349
H20 -2.382 -1.077 3.289 -0.281 -0.136 0.263
H21 -1.059 2.016 -0.523 -7.421 7.441 6.100
H22 -0.421 2.644 -2.733 -0.620 1.853 -0.912

## CC#C[C@@H](Cc1ccncc1)OC(C)=O

Energy above the relaxed shape: 0.314 eV

atom x y z Fx Fy Fz
C1 -3.535 1.212 -1.220 -0.819 0.219 0.348
C2 -2.297 0.990 -0.469 -0.563 0.088 -0.827
C3 -1.261 0.791 0.101 0.736 -0.211 0.471
C4 0.000 0.487 0.786 0.314 0.589 -1.235
C5 1.141 0.172 -0.218 -0.538 0.228 -1.135
C6 0.822 -1.099 -0.984 0.747 -0.563 1.351
C7 0.294 -1.105 -2.248 -0.318 -1.523 0.111
C8 -0.004 -2.343 -2.868 0.389 0.992 0.149
N9 0.243 -3.520 -2.328 0.062 -0.203 0.757
C10 0.750 -3.494 -1.073 0.370 -1.093 0.221
C11 1.074 -2.358 -0.361 -1.047 0.895 -2.037
O12 0.369 1.651 1.532 -0.251 0.079 -0.369
C13 1.197 1.426 2.549 -0.211 0.358 0.842
C14 1.450 2.691 3.289 0.995 -0.095 1.295
O15 1.602 0.347 2.881 0.226 -0.527 -0.158
H16 -3.591 2.251 -1.598 0.103 -0.487 0.277
H17 -3.624 0.548 -2.110 0.032 0.284 0.877
H18 -4.393 1.072 -0.498 0.714 0.002 -1.080
H19 -0.136 -0.335 1.454 0.004 -0.565 0.491
H20 2.078 0.023 0.316 -0.099 0.190 0.108
H21 1.244 1.019 -0.959 -0.118 -0.755 0.997
H22 0.040 -0.203 -2.720 -0.194 1.026 -0.666
H23 -0.423 -2.337 -3.859 -0.118 -0.079 -0.216
H24 0.956 -4.475 -0.594 -0.278 0.654 -0.557
H25 1.452 -2.449 0.611 0.548 0.072 1.189
H26 1.625 3.511 2.626 0.210 0.441 -0.415
H27 0.598 2.958 3.900 -0.371 -0.118 -0.037
H28 2.295 2.551 4.001 -0.527 0.098 -0.751